Relaxed molecules, calculated positions (Å). Atoms in the order of the SMILES, hydrogens last

# CS[C@H](Cl)CCc1ccc(Cl)cc1

25
CS[C@H](Cl)CCc1ccc(Cl)cc1
C 1.612 -3.448 -1.195
S 0.332 -2.559 -2.092
C -0.330 -1.565 -0.763
Cl -1.100 -2.579 0.522
C -1.339 -0.580 -1.327
C -1.897 0.394 -0.287
C -0.818 1.184 0.402
C -0.119 2.180 -0.282
C 0.902 2.895 0.330
C 1.229 2.608 1.649
Cl 2.494 3.500 2.426
C 0.554 1.622 2.354
C -0.465 0.916 1.723
H 2.113 -4.087 -1.918
H 1.168 -4.063 -0.416
H 2.333 -2.757 -0.766
H 0.481 -1.050 -0.253
H -2.154 -1.137 -1.791
H -0.829 -0.021 -2.115
H -2.584 1.073 -0.795
H -2.476 -0.157 0.453
H -0.378 2.408 -1.309
H 1.436 3.669 -0.200
H 0.823 1.414 3.378
H -0.990 0.142 2.267

# C=C[C@H](O/C=C\CC(C)=O)S(C)(=O)=O

28
C=C[C@H](O/C=C\CC(C)=O)S(C)(=O)=O
C 0.297 3.166 1.322
C -0.015 2.119 2.081
C 0.294 0.708 1.702
O 0.890 0.630 0.440
C 1.791 -0.388 0.262
C 2.038 -0.868 -0.953
C 1.281 -0.419 -2.170
C -0.118 -1.013 -2.224
C -0.239 -2.504 -2.065
O -1.091 -0.304 -2.368
S -1.214 -0.312 1.717
C -2.290 0.491 0.580
O -1.756 -0.214 3.042
O -0.849 -1.593 1.181
H 0.802 3.040 0.375
H 0.052 4.167 1.644
H -0.524 2.235 3.028
H 0.903 0.220 2.472
H 2.299 -0.728 1.155
H 2.794 -1.636 -1.035
H 1.810 -0.740 -3.070
H 1.176 0.663 -2.201
H 0.581 -3.024 -2.559
H -1.195 -2.839 -2.456
H -0.190 -2.732 -0.999
H -1.795 0.576 -0.384
H -3.158 -0.161 0.499
H -2.571 1.459 0.986